**Computed electron affinities of radicals (isolated molecules, 298.15 K, ±0.5 kcal/mol)**

radical: anion, electron affinity (kcal/mol)
[CH2]C(=O)N(C)CCC: [CH2-]C(=O)N(C)CCC, 36.5
N#C[C](F)CC(F)F: N#C[C-](F)CC(F)F, 44.4
CC(C)c1ncc([NH])cn1: CC(C)c1ncc([NH-])cn1, 47.9
[CH2]C(=O)OC1C=CC(CCl)C=C1: [CH2-]C(=O)OC1C=CC(CCl)C=C1, 46.3